## Calculated electron affinities of radicals (gas phase, 298.15 K, from a machine-learned potential, ±0.4 kcal/mol)

| radical | anion | electron affinity (kcal/mol) |
| --- | --- | --- |
| NC(=O)[CH]OC=O | NC(=O)[CH-]OC=O | 42.3 |
| [NH]C(=O)COC=O | [NH-]C(=O)COC=O | 73.8 |